## Reaction enthalpies from bond strengths, calculated (gas phase, 298.15 K, bond dissociation enthalpies in kJ/mol, ±2 kJ/mol)

N#Cc1cocc1CO + S -> OCc1cocc1S + C#N
Broken: C-C in N#Cc1cocc1CO 588.7, S-H in S 380.5
Formed: C-S in OCc1cocc1S 400.4, C-H in C#N 528.3
ΔH = 969.2 - 928.7 = 40.5 kJ/mol